Calculated reaction enthalpies from bond strengths (gas phase, 298.15 K, bond dissociation enthalpies in kJ/mol, machine-learned potential, ±2 kJ/mol)

O=C(O)C(C(=O)O)C1CC1 + O → O=C(O)C(O)C1CC1 + O=CO: ΔH 52.5 kJ/mol
  broken: C-C in O=C(O)C(C(=O)O)C1CC1 329.0, O-H in O 496.4
  formed: C-O in O=C(O)C(O)C1CC1 361.3, C-H in O=CO 411.6

CC1C=C1F + N → CC1C=C1N + F: ΔH -60.0 kJ/mol
  broken: C-F in CC1C=C1F 483.5, N-H in N 448.6
  formed: C-N in CC1C=C1N 421.8, F-H in F 570.3